## Vibrations of CN(/C=C/CF)Cc1ccccc1, C11H14FN, calculated (isolated molecules, harmonic)

Frequencies (harmonic, cm-1): 12, 34, 67, 97, 120, 177, 195, 230, 242, 311, 354, 370, 409, 451, 462, 500, 586, 624, 638, 711, 753, 805, 819, 863, 876, 923, 969, 976, 991, 993, 1002, 1009, 1018, 1050, 1105, 1110, 1147, 1153, 1173, 1202, 1224, 1228, 1249, 1282, 1319, 1326, 1355, 1377, 1391, 1409, 1430, 1461, 1486, 1490, 1494, 1516, 1524, 1534, 1634, 1654, 1706, 3001, 3037, 3054, 3086, 3087, 3106, 3131, 3151, 3168, 3178, 3188, 3197, 3197, 3209
Zero-point energy: 600.6 kJ/mol
Entropy at 298.15 K (vibrations below 60 cm^-1 counted as 60): 468.9 J/(mol K)
Rotational constants (GHz): 1.407, 0.403, 0.340